## Bond lengths and angles, calculated (gas phase, atoms numbered as in the SMILES, hydrogens last)

### Oc1c[nH]c(Br)n1

bond	length (Å)
O1-C2	1.347
C2:C3	1.365
C3:N4	1.388
N4:C5	1.347
C5-Br6	1.858
C5:N7	1.309
N7:C2	1.367
O1-H8	0.961
C3-H9	1.072
N4-H10	1.003

angle	value (degrees)
O1-C2-C3	127.0
O1-C2-N7	121.1
C3-C2-N7	111.9
C2-C3-N4	104.0
C3-N4-C5	107.0
N4-C5-Br6	121.5
N4-C5-N7	112.8
Br6-C5-N7	125.6
C5-N7-C2	104.3

### O/N=C/O/N=C/c1cnnc2ccccc12

bond	length (Å)
O1-N2	1.407
N2=C3	1.266
C3-O4	1.359
O4-N5	1.401
N5=C6	1.279
C6-C7	1.460
C7:C8	1.379
C8:N9	1.355
N9:N10	1.299
N10:C11	1.366
C11:C12	1.416
C12:C13	1.368
C13:C14	1.414
C14:C15	1.372
C15:C16	1.417
C16:C7	1.419
C16:C11	1.416
O1-H17	0.959
C3-H18	1.082
C6-H19	1.087
C8-H20	1.082
C12-H21	1.080
C13-H22	1.080
C14-H23	1.081
C15-H24	1.077

angle	value (degrees)
O1-N2-C3	109.0
N2-C3-O4	117.0
C3-O4-N5	109.6
O4-N5-C6	109.2
N5-C6-C7	123.1
C6-C7-C8	116.1
C6-C7-C16	127.3
C8-C7-C16	116.6
C7-C8-N9	125.2
C8-N9-N10	119.3
N9-N10-C11	119.8
N10-C11-C12	115.9
N10-C11-C16	123.8
C12-C11-C16	120.3

### O/N=C\O/N=C/c1cnnc2ccccc12

bond	length (Å)
O1-N2	1.401
N2=C3	1.268
C3-O4	1.357
O4-N5	1.406
N5=C6	1.279
C6-C7	1.460
C7:C8	1.379
C8:N9	1.355
N9:N10	1.299
N10:C11	1.366
C11:C12	1.416
C12:C13	1.368
C13:C14	1.414
C14:C15	1.372
C15:C16	1.417
C16:C7	1.419
C16:C11	1.416
O1-H17	0.959
C3-H18	1.078
C6-H19	1.087
C8-H20	1.082
C12-H21	1.080
C13-H22	1.080
C14-H23	1.081
C15-H24	1.077

angle	value (degrees)
O1-N2-C3	111.3
N2-C3-O4	123.2
C3-O4-N5	109.6
O4-N5-C6	108.9
N5-C6-C7	123.2
C6-C7-C8	116.0
C6-C7-C16	127.3
C8-C7-C16	116.7
C7-C8-N9	125.2
C8-N9-N10	119.3
N9-N10-C11	119.9
N10-C11-C12	115.8
N10-C11-C16	123.8
C12-C11-C16	120.3

### C=C(C#N)CO/C=C/C(F)(F)F

bond	length (Å)
C1=C2	1.335
C2-C3	1.436
C3#N4	1.158
C2-C5	1.501
C5-O6	1.412
O6-C7	1.345
C7=C8	1.334
C8-C9	1.485
C9-F10	1.337
C9-F11	1.341
C9-F12	1.341
C1-H13	1.079
C1-H14	1.078
C5-H15	1.094
C5-H16	1.094
C7-H17	1.079
C8-H18	1.078

angle	value (degrees)
C1-C2-C3	120.9
C1-C2-C5	124.9
C3-C2-C5	114.2
C2-C3-N4	177.7
C2-C5-O6	108.7
C5-O6-C7	116.2
O6-C7-C8	127.0
C7-C8-C9	120.6
C8-C9-F10	112.9
C8-C9-F11	111.4
C8-C9-F12	111.4
F10-C9-F11	107.2
F10-C9-F12	107.2
F11-C9-F12	106.4

### C=C(C#N)CO/C=C\C(F)(F)F

bond	length (Å)
C1=C2	1.335
C2-C3	1.435
C3#N4	1.158
C2-C5	1.509
C5-O6	1.413
O6-C7	1.349
C7=C8	1.332
C8-C9	1.490
C9-F10	1.338
C9-F11	1.344
C9-F12	1.337
C1-H13	1.080
C1-H14	1.079
C5-H15	1.094
C5-H16	1.088
C7-H17	1.084
C8-H18	1.076

angle	value (degrees)
C1-C2-C3	121.2
C1-C2-C5	124.1
C3-C2-C5	114.7
C2-C3-N4	177.0
C2-C5-O6	111.8
C5-O6-C7	115.0
O6-C7-C8	122.2
C7-C8-C9	122.9
C8-C9-F10	110.4
C8-C9-F11	112.3
C8-C9-F12	113.0
F10-C9-F11	107.0
F10-C9-F12	107.2
F11-C9-F12	106.6

### O=Cc1ccc2cc([N+](=O)[O-])oc2c1

bond	length (Å)
O1=C2	1.208
C2-C3	1.480
C3:C4	1.410
C4:C5	1.379
C5:C6	1.403
C6:C7	1.435
C7:C8	1.352
C8-N9	1.437
N9=O10	1.224
N9-O11	1.219
C8:O12	1.349
O12:C13	1.366
C13:C14	1.384
C14:C3	1.389
C13:C6	1.399
C2-H15	1.104
C4-H16	1.080
C5-H17	1.080
C7-H18	1.074
C14-H19	1.081

angle	value (degrees)
O1-C2-C3	124.1
C2-C3-C4	119.8
C2-C3-C14	118.5
C4-C3-C14	121.7
C3-C4-C5	121.2
C4-C5-C6	118.1
C5-C6-C7	135.0
C5-C6-C13	119.3
C7-C6-C13	105.6
C6-C7-C8	104.3
C7-C8-N9	129.0
C7-C8-O12	114.7
N9-C8-O12	116.3
C8-N9-O10	115.7